# Bonds broken and formed, computed (isolated molecules, 298.15 K, bond dissociation enthalpies in kJ/mol, machine-learned potential, ±3 kJ/mol)

C=CC(OC(=O)CC1CO1)c1ccc(OC)cc1 + water, O -> O=C(CC1CO1)OO + C=CCc1ccc(OC)cc1; broken O-C in C=CC(OC(=O)CC1CO1)c1ccc(OC)cc1 288, O-H in water, O 496; formed O-O in O=C(CC1CO1)OO 194, C-H in C=CCc1ccc(OC)cc1 326; ΔH 784 - 520 = 264 kJ/mol